Heats of reaction, computed (gas phase, 298.15 K, from a machine-learned potential, ±2 kJ/mol):

reaction,type,ΔH (kJ/mol)
O=NOC1CCCO1 + ClCl = O=NOC1(Cl)CCCO1 + Cl,chlorination of a saturated carbon,-124
O=NOC1CCCO1 + ClCl = O=NOC1CC(Cl)CO1 + Cl,chlorination of a saturated carbon,-120
O=C(O)CC(O)CF = O=C(O)CC(=O)CF + [H][H],loss of hydrogen from the alcohol,84
O=C(O)CC(O)CF + CN = CNC(=O)CC(O)CF + O,condensation of the acid with methylamine,-33
N#CCCPO + C = CCC#N + CPO,exchange of groups with methane,7
N#CCCPO + O = NC(=O)CCPO,addition of water to the C≡N bond,-78
CCCCc1cccs1 + C = CC + CCCc1cccs1,exchange of groups with methane,11
CCCCc1cccs1 + ClCl = CCCCc1sccc1Cl + Cl,chlorination of the aromatic ring,-121
C#CCC=CC(=O)OC + [H][H] = C#CCCCC(=O)OC,hydrogenation of the C=C bond,-120
C#CCC=CC(=O)OC + [H][H] = C=CCC=CC(=O)OC,hydrogenation of the C#C bond to C=C,-169
CCC(Br)NC(C)=O + C = CC + CCC(Br)NC=O,exchange of groups with methane,43
CCC(Br)NC(C)=O = CC=CNC(C)=O + Br,loss of hydrogen bromide,65